Geometry (computed, isolated molecules, Å, at the energy minimum):

CNC(C)(C)C(=O)n1nnc(S(N)(=O)=O)n1, C6H12N6O3S

28
CNC(C)(C)C(=O)n1nnc(S(N)(=O)=O)n1 C6H12N6O3S
O -0.814 4.624 -0.201
C 0.193 -3.144 -1.179
H 1.204 -1.326 1.560
H -0.192 4.064 2.928
H 0.468 -3.196 -2.230
H -0.666 -3.785 -0.996
H -2.142 -1.931 -1.641
H 0.604 5.110 1.833
H -1.107 -0.786 0.752
O -1.847 2.986 1.380
S -0.718 3.632 0.810
N 1.567 2.550 -0.304
C -1.312 -1.232 -1.719
C -0.197 -1.721 -0.796
C 0.311 -1.966 1.605
H 0.638 -3.002 1.541
C 0.297 2.352 0.138
N 1.968 1.406 -0.759
H -1.664 -0.242 -1.436
N 0.948 0.554 -0.592
N -0.681 -1.685 0.576
C 1.051 -0.848 -1.009
N -0.120 1.117 -0.027
H -0.972 -1.205 -2.754
H -0.152 -1.825 2.578
N 0.206 4.202 2.012
O 2.091 -1.198 -1.472
H 1.039 -3.504 -0.600

Rotational constants (GHz): 1.004, 0.280, 0.259

CCO/C=C/c1ncc(C[C@H]2C[C@@H]3O[C@H]3OCS2)o1, C13H17NO4S

36
CCO/C=C/c1ncc(C[C@H]2C[C@@H]3O[C@H]3OCS2)o1 C13H17NO4S
H 1.478 0.021 2.495
H -0.383 -0.906 -1.995
C -2.382 -0.063 0.088
H 2.942 -2.766 5.736
C 0.375 1.128 -1.991
O -0.255 1.897 -5.490
C -0.243 2.783 -4.369
H 0.000 3.772 -4.750
H 1.204 1.022 -1.289
C 0.079 0.637 -5.021
H -1.227 2.809 -3.900
C 2.024 -2.338 6.132
C 0.131 -0.237 -2.685
O 1.668 -1.110 4.140
H 1.081 -0.687 -2.971
C -0.666 0.129 -3.895
C 1.050 -2.048 5.019
H 0.122 -1.617 5.402
S 1.024 2.459 -3.092
H -3.300 -0.086 -0.473
O -0.360 0.358 0.829
C -0.842 1.628 -1.194
C -0.995 -0.551 1.619
C 0.938 -0.699 3.093
H 1.584 -3.044 6.833
H -0.873 -1.797 3.348
H 0.803 -2.952 4.457
N -2.197 -0.839 1.227
H -0.579 2.583 -0.737
C -0.308 -1.083 2.772
H -1.694 1.812 -1.849
H 2.270 -1.424 6.668
C -1.272 0.666 -0.153
H -1.601 0.637 -3.685
H 1.133 0.414 -5.130
O -0.730 -0.509 -5.188

Rotational constants (GHz): 0.836, 0.120, 0.116